# Bonds broken and formed (computed, gas phase, 298.15 K, bond dissociation enthalpies in kJ/mol, ±3 kJ/mol)

COC(=O)C1CC(C2CC2)CCC1=O + OO (hydrogen peroxide) → O=C1CCC(C2CC2)CC1O + COC(=O)O
Broken: C-C in COC(=O)C1CC(C2CC2)CCC1=O 349, O-O in OO (hydrogen peroxide) 210
Formed: C-O in O=C1CCC(C2CC2)CC1O 376, C-O in COC(=O)O 468
ΔH = 559 - 844 = -285 kJ/mol